# Computed bonds broken and formed (gas phase, 298.15 K, bond dissociation enthalpies in kcal/mol, ±0.6 kcal/mol)

CC(=O)N=Cc1ccc(N)cc1 + ammonia (N) → CC(=O)N=CN + aniline (Nc1ccccc1): ΔH -0.9 kcal/mol
  broken: C-C in CC(=O)N=Cc1ccc(N)cc1 110.8, N-H in ammonia (N) 107.2
  formed: C-N in CC(=O)N=CN 105.3, C-H in aniline (Nc1ccccc1) 113.6